Calculated conformers (gas phase, atoms numbered as in the SMILES, hydrogens last, from a machine-learned potential, ±0.004 eV):

COC(=O)[C@@H](NC(C)(C)C)C(=O)O:

conformer	shape	ΔE (eV)
1	C1-O2-C3-O4 -5°; O2-C3-C5-N6 151°; C3-C5-N6-C7 -93°; C5-N6-C7-C8 -71°; C3-C5-C11-O12 42°; hydrogen bond O13-H···N6 1.87 Å	0.000
2	C1-O2-C3-O4 3°; O2-C3-C5-N6 -47°; C3-C5-N6-C7 -87°; C5-N6-C7-C8 52°; C3-C5-C11-O12 35°; hydrogen bond O13-H···N6 1.90 Å	0.081
3	C1-O2-C3-O4 -4°; O2-C3-C5-N6 170°; C3-C5-N6-C7 -96°; C5-N6-C7-C8 171°; C3-C5-C11-O12 -28°	0.139
4	C1-O2-C3-O4 3°; O2-C3-C5-N6 90°; C3-C5-N6-C7 -145°; C5-N6-C7-C8 -171°; C3-C5-C11-O12 -111°	0.147
5	C1-O2-C3-O4 -2°; O2-C3-C5-N6 177°; C3-C5-N6-C7 -98°; C5-N6-C7-C8 -71°; C3-C5-C11-O12 132°	0.149

C=CCCC(=O)/N=C\[SiH3]:

conformer	shape	ΔE (eV)
1	C1-C2-C3-C4 118°; C2-C3-C4-C5 -59°; C3-C4-C5-O6 125°; C4-C5-N7-C8 151°	0.000
2	C1-C2-C3-C4 -114°; C2-C3-C4-C5 -68°; C3-C4-C5-O6 -14°; C4-C5-N7-C8 -146°	0.004
3	C1-C2-C3-C4 117°; C2-C3-C4-C5 70°; C3-C4-C5-O6 2°; C4-C5-N7-C8 -152°	0.013
4	C1-C2-C3-C4 119°; C2-C3-C4-C5 179°; C3-C4-C5-O6 -4°; C4-C5-N7-C8 -150°	0.014
5	C1-C2-C3-C4 118°; C2-C3-C4-C5 177°; C3-C4-C5-O6 2°; C4-C5-N7-C8 153°	0.015

CNCOB(OCN)[C@@]1(Cl)C[C@H](N)[C@@H](S(N)(=O)=O)N1:

conformer	shape	ΔE (eV)
1	C1-N2-C3-O4 91°; N2-C3-O4-B5 99°; C3-O4-B5-O6 -175°; O4-B5-O6-C7 3°; B5-O6-C7-N8 -74°; hydrogen bond N16-H···N2 1.92 Å	0.000
2	C1-N2-C3-O4 -66°; N2-C3-O4-B5 -60°; C3-O4-B5-O6 -173°; O4-B5-O6-C7 -4°; B5-O6-C7-N8 77°; hydrogen bond N19-H···N2 2.07 Å	0.091
3	C1-N2-C3-O4 63°; N2-C3-O4-B5 -147°; C3-O4-B5-O6 173°; O4-B5-O6-C7 -2°; B5-O6-C7-N8 72°	0.118
4	C1-N2-C3-O4 -61°; N2-C3-O4-B5 -87°; C3-O4-B5-O6 176°; O4-B5-O6-C7 -8°; B5-O6-C7-N8 -76°; hydrogen bond N16-H···N2 2.24 Å	0.161